Bond dissociation enthalpy by substituent (computed, gas phase, 298.15 K, from a machine-learned potential, ±0.5 kcal/mol)

substituent,molecule,product,bond dissociation enthalpy (kcal/mol)
2-furyl,CP(C)[SiH2]Cc1ccco1,CP(C)[SiH2] + [CH2]c1ccco1,70.5
methyl,CC[SiH2]P(C)C,[CH2]C + CP(C)[SiH2],82.0
bromo,CP(C)[SiH2]CBr,CP(C)[SiH2] + [CH2]Br,82.9
benzyl,CP(C)[SiH2]CCc1ccccc1,CP(C)[SiH2] + [CH2]Cc1ccccc1,83.8
H,C[SiH2]P(C)C,[CH3] + CP(C)[SiH2],85.8

substituent,molecule,product,bond dissociation enthalpy (kcal/mol)
acetyl,C=CCC(O)CC(C)=O,C=C[CH]C(O)CC(C)=O + [H],86.4
acetamido,C=CCC(O)CNC(C)=O,C=C[CH]C(O)CNC(C)=O + [H],87.0
tert-butyl,C=CCC(O)CC(C)(C)C,C=C[CH]C(O)CC(C)(C)C + [H],87.5
isopropyl,C=CCC(O)CC(C)C,C=C[CH]C(O)CC(C)C + [H],87.7
methylthio,C=CCC(O)CSC,C=C[CH]C(O)CSC + [H],88.0

substituent,molecule,product,bond dissociation enthalpy (kcal/mol)
ethynyl,C#CCC(O)CN[N+](=O)[O-],C#C[CH]C(O)CN[N+](=O)[O-] + [H],90.7
carbamoyl,NC(=O)CC(O)CN[N+](=O)[O-],NC(=O)[CH]C(O)CN[N+](=O)[O-] + [H],97.5
isopropyl,CC(C)CC(O)CN[N+](=O)[O-],CC(C)[CH]C(O)CN[N+](=O)[O-] + [H],98.4
fluoro,O=[N+]([O-])NCC(O)CF,O=[N+]([O-])NCC(O)[CH]F + [H],101.6
H,CC(O)CN[N+](=O)[O-],[CH2]C(O)CN[N+](=O)[O-] + [H],102.2